Computed geometry and vibrations of OC[C@]12CCCC[C@@]1(NC[C@@H]1CCNC1)CCCN2, C15H29N3O (gas phase, Å, at the energy minimum)

48
OC[C@]12CCCC[C@@]1(NC[C@@H]1CCNC1)CCCN2
H -4.517 -1.333 3.909
H 4.482 0.604 -1.829
C -0.213 -0.231 -3.081
H 0.517 -2.241 -0.373
H 4.323 -0.459 0.465
H -1.034 -1.657 1.023
C 0.678 -1.435 -1.092
H -0.635 -2.291 -2.570
H 3.497 -1.376 -0.778
H -0.877 1.418 -1.888
C 1.165 1.045 -1.321
H 2.394 0.192 -2.730
N -0.192 0.259 0.542
H 1.843 2.368 0.277
H 3.774 1.653 -0.616
H -1.462 0.759 2.799
C -0.678 -0.728 1.497
H 0.205 2.679 -0.267
H -4.073 -2.103 2.390
H -1.412 -1.117 -1.528
H 2.241 0.524 1.264
H 0.138 -1.003 2.166
H -1.055 -0.116 -3.766
H 0.299 1.877 -3.091
H 2.040 -1.216 1.183
H -4.348 0.737 2.913
H 0.645 -0.513 -3.700
C -3.054 0.206 1.448
H -0.968 0.538 -0.045
N -4.239 -0.037 2.267
C -1.822 -0.147 2.308
H -2.232 -0.753 4.363
O 1.647 3.420 -1.492
C -3.886 -1.238 3.028
H 2.243 2.964 -2.102
C 3.614 0.732 -1.182
H -3.100 -0.470 0.585
C 2.176 -0.320 0.574
C 0.047 1.094 -2.375
H 1.575 -1.710 -1.652
C -0.485 -1.335 -2.068
C 0.939 -0.128 -0.317
C 3.473 -0.437 -0.219
H -3.048 1.228 1.075
N 2.445 0.928 -2.039
H -1.890 -2.106 3.296
C 1.202 2.411 -0.607
C -2.384 -1.135 3.355

Vibrational wavenumbers, cm⁻¹: 16, 27, 48, 67, 117, 131, 148, 166, 192, 207, 230, 242, 270, 293, 315, 349, 360, 377, 386, 404, 435, 456, 476, 483, 504, 557, 564, 596, 603, 637, 660, 703, 767, 773, 783, 808, 821, 843, 864, 872, 879, 893, 909, 924, 934, 946, 951, 962, 980, 1001, 1017, 1032, 1041, 1053, 1059, 1066, 1085, 1094, 1107, 1108, 1124, 1142, 1150, 1153, 1165, 1191, 1192, 1210, 1221, 1235, 1241, 1244, 1261, 1277, 1290, 1294, 1310, 1312, 1316, 1324, 1328, 1344, 1355, 1363, 1371, 1372, 1375, 1378, 1383, 1387, 1393, 1398, 1404, 1448, 1467, 1480, 1484, 1493, 1496, 1497, 1498, 1499, 1501, 1506, 1512, 1516, 1518, 1524, 1531, 2933, 2997, 3012, 3019, 3029, 3030, 3031, 3037, 3041, 3042, 3044, 3050, 3057, 3070, 3074, 3075, 3078, 3081, 3088, 3095, 3096, 3096, 3104, 3119, 3120, 3502, 3521, 3545, 3694
Zero-point energy: 12.072 eV
Entropy at 298.15 K (vibrations below 60 cm^-1 counted as 60): 561.8 J/(mol K)
Rotational constants (GHz): 0.658, 0.211, 0.206